# Calculated molecules in contact (gas phase, best geometry found, against the relaxed molecules far apart, ±0.4 kJ/mol)

pair	binding energy (kJ/mol)	closest contact
[SiH4] with [SiH4]	4	H···H 2.97 Å
Br[C@@H]1CCCO1 with Oc1ccccc1 (phenol)	30	O···H 1.93 Å
CCCC1CC1 with c1cc[nH]c1 (pyrrole)	14	H···H 2.45 Å
Cc1ccccc1 (toluene) with c1ccc2ccccc2c1 (naphthalene)	21	H···C 3.02 Å
N/C=C/F with CO (methanol)	22	H···O 2.10 Å
COCC(=N)N with CC#N (acetonitrile)	25	H···N 2.36 Å

10
[SiH4] and [SiH4], binding energy 4 kJ/mol
Si -1.92 -0.61 -0.20
H -1.13 -1.85 -0.12
H -2.05 -0.20 -1.61
H -1.24 0.46 0.56
H -3.26 -0.83 0.37
Si 1.92 0.61 0.20
H 3.38 0.73 0.06
H 1.60 -0.20 1.39
H 1.36 -0.06 -1.00
H 1.32 1.95 0.33